Conformers, computed (gas phase, atoms numbered as in the SMILES, hydrogens last, ±0.1 kcal/mol):

**COC(=O)[C@H]1CCS[C@@H]1S(=O)(=O)c1ncsn1**

conformer: shape, relative energy (kcal/mol)
- 1: C1-O2-C3-O4 0°; O2-C3-C5-C6 -173°; S8-C9-S10-O11 -56°; C9-S10-C13-N14 -149°, 0.00
- 2: C1-O2-C3-O4 -1°; O2-C3-C5-C6 51°; S8-C9-S10-O11 -64°; C9-S10-C13-N14 41°, 0.31
- 3: C1-O2-C3-O4 -1°; O2-C3-C5-C6 89°; S8-C9-S10-O11 -159°; C9-S10-C13-N14 -54°, 0.67
- 4: C1-O2-C3-O4 -1°; O2-C3-C5-C6 56°; S8-C9-S10-O11 167°; C9-S10-C13-N14 -153°, 0.68
- 5: C1-O2-C3-O4 2°; O2-C3-C5-C6 -63°; S8-C9-S10-O11 -65°; C9-S10-C13-N14 -56°, 0.82

**COC(=O)[C@H]1CCS[C@]2(N)CCC[C@](C)(Cl)OC[C@H]2C1**

- 1: C1-O2-C3-O4 1°; O2-C3-C5-C6 87°; S8-C9-N10-H29 -177°, 0.00
- 2: C1-O2-C3-O4 0°; O2-C3-C5-C6 -58°; S8-C9-N10-H29 154°; hydrogen bond N10-H···O17 2.20 Å, 0.41
- 3: C1-O2-C3-O4 1°; O2-C3-C5-C6 -64°; S8-C9-N10-H29 43°; hydrogen bond N10-H···O17 2.19 Å, 0.89
- 4: C1-O2-C3-O4 -1°; O2-C3-C5-C6 168°; S8-C9-N10-H29 76°, 1.02
- 5: C1-O2-C3-O4 -1°; O2-C3-C5-C6 155°; S8-C9-N10-H29 52°, 1.03

**COC(=O)[C@H]1CCS[C@]2(N)CCC[C@@](C)(Cl)OC[C@H]2C1**

- 1: C1-O2-C3-O4 0°; O2-C3-C5-C6 -80°; S8-C9-N10-H29 68°, 0.00
- 2: C1-O2-C3-O4 1°; O2-C3-C5-C6 63°; S8-C9-N10-H29 176°; hydrogen bond N10-H···O17 2.08 Å, 0.20
- 3: C1-O2-C3-O4 -2°; O2-C3-C5-C6 154°; S8-C9-N10-H29 -61°, 0.31
- 4: C1-O2-C3-O4 1°; O2-C3-C5-C6 79°; S8-C9-N10-H29 -60°, 0.74
- 5: C1-O2-C3-O4 -1°; O2-C3-C5-C6 158°; S8-C9-N10-H29 58°, 0.83

**COC(=O)[C@H]1CCS[C@@H]2C[C@H](N)CC[C@H]21**

- 1: C1-O2-C3-O4 1°; O2-C3-C5-C6 -70°; C10-C11-N12-H28 178°; C3 on C5 axial; C10 on C9 equatorial; C14 on C15 equatorial; S8 on C9 equatorial; N12 on C11 equatorial; C5 on C15 equatorial, 0.00
- 2: C1-O2-C3-O4 -1°; O2-C3-C5-C6 129°; C10-C11-N12-H28 -59°, 3.38
- 3: C1-O2-C3-O4 1°; O2-C3-C5-C6 -59°; C10-C11-N12-H28 62°, 3.98
- 4: C1-O2-C3-O4 -2°; O2-C3-C5-C6 159°; C10-C11-N12-H28 56°, 4.25
- 5: C1-O2-C3-O4 -2°; O2-C3-C5-C6 159°; C10-C11-N12-H28 -65°, 4.46

**COC(=O)[C@H]1CCS[C@H]2CCCC[C@H]2C1**

- 1: C1-O2-C3-O4 -2°; O2-C3-C5-C6 155°; S8 on C9 axial; C15 on C14 equatorial, 0.00
- 2: C1-O2-C3-O4 0°; O2-C3-C5-C6 -63°; S8 on C9 axial; C15 on C14 equatorial, 0.52
- 3: C1-O2-C3-O4 -2°; O2-C3-C5-C6 154°; S8 on C9 axial; C15 on C14 equatorial, 2.33
- 4: C1-O2-C3-O4 0°; O2-C3-C5-C6 -55°; S8 on C9 axial; C15 on C14 equatorial, 3.10

**COC(=O)[C@H]1CCS[C@H]2CCCC[C@@H]2C1**

- 1: C1-O2-C3-O4 -2°; O2-C3-C5-C6 156°; S8 on C9 equatorial; C15 on C14 equatorial, 0.00
- 2: C1-O2-C3-O4 0°; O2-C3-C5-C6 -64°; S8 on C9 equatorial; C15 on C14 equatorial, 0.57
- 3: C1-O2-C3-O4 1°; O2-C3-C5-C6 55°; S8 on C9 equatorial; C15 on C14 equatorial, 1.13
- 4: C1-O2-C3-O4 -2°; O2-C3-C5-C6 -177°; S8 on C9 equatorial; C15 on C14 equatorial, 1.27
- 5: C1-O2-C3-O4 0°; O2-C3-C5-C6 -91°; S8 on C9 equatorial; C15 on C14 equatorial, 2.45